**Tautomeric equilibria (computed, gas phase, 298.15 K, from a machine-learned potential, ±1.5 kJ/mol)**

tautomer A: tautomer B | ΔH (A to B) (kJ/mol) | ΔG (A to B) (kJ/mol)
- C=C(C)CCOC(C)=O: C=C(C)CCOC(=C)O | 110.2 | 110.8
- CC(=O)OCCBr: C=C(O)OCCBr | 109.9 | 112.4
- CC(=O)OCCP(C)C: C=C(O)OCCP(C)C | 111.1 | 114.4
- CC(=O)OCC[SiH3]: C=C(O)OCC[SiH3] | 107.7 | 110.0
- CSCCOC(C)=O: C=C(O)OCCSC | 113.1 | 111.9